**Calculated conformers (gas phase, atoms numbered as in the SMILES, hydrogens last, ±0.4 kJ/mol)**

O/N=C/O[C@H]1SCC[C@]1(F)/C=N/[C@@H]1CN[C@H]2CCN[C@@H]2C1:

| conformer | shape | energy above the lowest (kJ/mol) |
| --- | --- | --- |
| 1 | H22-O1-N2-C3 178°; N2-C3-O4-C5 1°; C3-O4-C5-S6 77°; C8-C9-C11-N12 9°; C11-N12-C13-C14 -124°; N12 on C13 equatorial; C17 on C16 equatorial; N19 on C20 equatorial | 0.00 |
| 2 | H22-O1-N2-C3 177°; N2-C3-O4-C5 -1°; C3-O4-C5-S6 71°; C8-C9-C11-N12 -43°; C11-N12-C13-C14 -122°; N12 on C13 equatorial; C17 on C16 equatorial; N19 on C20 equatorial | 5.02 |
| 3 | H22-O1-N2-C3 -176°; N2-C3-O4-C5 0°; C3-O4-C5-S6 145°; C8-C9-C11-N12 3°; C11-N12-C13-C14 -122°; N12 on C13 equatorial; C17 on C16 equatorial; N19 on C20 equatorial | 6.45 |
| 4 | H22-O1-N2-C3 175°; N2-C3-O4-C5 1°; C3-O4-C5-S6 162°; C8-C9-C11-N12 -48°; C11-N12-C13-C14 -126°; N12 on C13 equatorial; C17 on C16 equatorial; N19 on C20 equatorial | 8.05 |

O/N=C/O[C@H]1SCC[C@@]1(F)/C=N/[C@H]1CN[C@H]2CCN[C@@H]2C1:

| conformer | shape | energy above the lowest (kJ/mol) |
| --- | --- | --- |
| 1 | H22-O1-N2-C3 173°; N2-C3-O4-C5 3°; C3-O4-C5-S6 151°; C8-C9-C11-N12 25°; C11-N12-C13-C14 129° | 0.00 |
| 2 | H22-O1-N2-C3 178°; N2-C3-O4-C5 3°; C3-O4-C5-S6 151°; C8-C9-C11-N12 24°; C11-N12-C13-C14 129° | 0.96 |
| 3 | H22-O1-N2-C3 -162°; N2-C3-O4-C5 -145°; C3-O4-C5-S6 -55°; C8-C9-C11-N12 19°; C11-N12-C13-C14 140°; hydrogen bond O1-H···N19 1.88 Å | 4.95 |
| 4 | H22-O1-N2-C3 177°; N2-C3-O4-C5 5°; C3-O4-C5-S6 147°; C8-C9-C11-N12 17°; C11-N12-C13-C14 -78° | 9.13 |
| 5 | H22-O1-N2-C3 175°; N2-C3-O4-C5 6°; C3-O4-C5-S6 145°; C8-C9-C11-N12 -122°; C11-N12-C13-C14 116° | 9.80 |

O/N=C/O[C@H]1SCC[C@@]1(F)/C=N/[C@H]1CN[C@@H]2CCN[C@@H]2C1:

| conformer | shape | energy above the lowest (kJ/mol) |
| --- | --- | --- |
| 1 | H22-O1-N2-C3 -156°; N2-C3-O4-C5 11°; C3-O4-C5-S6 147°; C8-C9-C11-N12 -128°; C11-N12-C13-C14 74°; N12 on C13 axial; C17 on C16 axial; N19 on C20 equatorial; hydrogen bond O1-H···N15 2.02 Å | 0.00 |
| 2 | H22-O1-N2-C3 177°; N2-C3-O4-C5 2°; C3-O4-C5-S6 72°; C8-C9-C11-N12 10°; C11-N12-C13-C14 133°; N12 on C13 axial; C17 on C16 axial; N19 on C20 equatorial | 1.42 |
| 3 | H22-O1-N2-C3 179°; N2-C3-O4-C5 179°; C3-O4-C5-S6 65°; C8-C9-C11-N12 20°; C11-N12-C13-C14 159°; N12 on C13 axial; C17 on C16 axial; N19 on C20 equatorial | 15.72 |
| 4 | H22-O1-N2-C3 171°; N2-C3-O4-C5 2°; C3-O4-C5-S6 151°; C8-C9-C11-N12 23°; C11-N12-C13-C14 122° | 16.52 |

C[C@]1(C(=O)C(F)(F)F)CCOO1:

| conformer | shape | energy above the lowest (kJ/mol) |
| --- | --- | --- |
| 1 | C1-C2-C3-O4 -27°; C2-C3-C5-F6 -76° | 0.00 |
| 2 | C1-C2-C3-O4 -36°; C2-C3-C5-F6 166° | 3.16 |
| 3 | C1-C2-C3-O4 -126°; C2-C3-C5-F6 153° | 7.20 |

19
C[C@]1(C(=O)C(F)(F)F)CCOO1 conformer 1, 0.00 kJ/mol
C -2.023 0.241 -0.036
C -0.528 0.026 0.074
C 0.075 0.914 1.155
O -0.412 1.962 1.479
C 1.391 0.458 1.836
F 1.149 -0.514 2.710
F 1.947 1.470 2.482
F 2.274 0.011 0.936
C 0.208 0.250 -1.274
C 0.683 -1.162 -1.599
O -0.184 -2.007 -0.856
O -0.226 -1.325 0.428
H -2.412 -0.437 -0.793
H -2.505 0.029 0.916
H -2.241 1.268 -0.319
H -0.498 0.629 -2.007
H 1.039 0.948 -1.197
H 0.547 -1.438 -2.642
H 1.715 -1.323 -1.291

19
C[C@]1(C(=O)C(F)(F)F)CCOO1 conformer 2, 3.16 kJ/mol
C -0.831 1.487 -0.983
C -0.214 0.300 -0.267
C -1.311 -0.642 0.224
O -2.371 -0.244 0.623
C -1.039 -2.168 0.221
F -1.956 -2.796 0.941
F -1.085 -2.649 -1.019
F 0.156 -2.443 0.743
C 0.698 0.711 0.905
C 2.061 0.563 0.257
O 1.919 -0.598 -0.536
O 0.643 -0.367 -1.205
H -1.299 1.165 -1.911
H -0.048 2.205 -1.218
H -1.583 1.954 -0.354
H 0.606 0.024 1.744
H 0.474 1.721 1.240
H 2.316 1.425 -0.364
H 2.863 0.352 0.960

19
C[C@]1(C(=O)C(F)(F)F)CCOO1 conformer 3, 7.20 kJ/mol
C 0.636 -1.357 0.807
C 0.199 -0.120 0.044
C -1.324 -0.015 -0.107
O -1.890 0.129 -1.156
C -2.195 -0.136 1.169
F -3.336 0.513 1.022
F -2.471 -1.432 1.369
F -1.583 0.323 2.255
C 0.896 0.029 -1.314
C 1.464 1.432 -1.214
O 1.760 1.567 0.167
O 0.536 1.080 0.782
H 1.716 -1.312 0.935
H 0.385 -2.258 0.246
H 0.172 -1.409 1.788
H 0.200 -0.091 -2.140
H 1.693 -0.706 -1.395
H 0.740 2.190 -1.518
H 2.405 1.570 -1.741

COc1ccnc(C(C)=O)c1:

| conformer | shape | energy above the lowest (kJ/mol) |
| --- | --- | --- |
| 1 | C1-O2-C3-C4 -179°; N6-C7-C8-C9 0° | 0.00 |
| 2 | C1-O2-C3-C4 -1°; N6-C7-C8-C9 0° | 3.60 |
| 3 | C1-O2-C3-C4 0°; N6-C7-C8-C9 -180° | 26.76 |
| 4 | C1-O2-C3-C4 -180°; N6-C7-C8-C9 -168° | 28.56 |

FC(F)(F)C1=CCC[C@H]1C1CCC1:

| conformer | shape | energy above the lowest (kJ/mol) |
| --- | --- | --- |
| 1 | F1-C2-C5-C6 -115°; C8-C9-C10-C11 -60° | 0.00 |
| 2 | F1-C2-C5-C6 12°; C8-C9-C10-C11 48° | 2.54 |
| 3 | F1-C2-C5-C6 20°; C8-C9-C10-C11 -166° | 7.38 |
| 4 | F1-C2-C5-C6 -109°; C8-C9-C10-C11 -51° | 8.01 |
| 5 | F1-C2-C5-C6 -96°; C8-C9-C10-C11 74° | 8.74 |